Calculated proton affinities (gas phase, 298.15 K, from a machine-learned potential, ±0.019 eV):

NCNC(=O)NCO:

ion formed	atom	proton affinity (eV)
NCNC(=[OH+])NCO	O	9.721
[NH3+]CNC(=O)NCO	N	9.719

COC(O)CCF:

ion formed	atom	proton affinity (eV)
C[OH+]C(O)CCF	O	8.605
COC([OH2+])CCF	O	8.452

OCCOCCl:

ion formed	atom	proton affinity (eV)
OCC[OH+]CCl	O	8.229
[OH2+]CCOCCl	O	8.211

C#CC1CS1:

ion formed	atom	proton affinity (eV)
C#CC1C[SH+]1	S	8.347